Computed positions (Å) and forces (eV/Å, ±0.009), distorted molecules. Atoms in the order of the SMILES, hydrogens last

CO/C=C/C=C\C=C/[SiH3]

Energy above the relaxed shape: 5.797 eV

atom x y z Fx Fy Fz
C1 -3.225 0.048 2.435 0.961 -4.726 -1.423
O2 -2.530 1.132 2.812 -1.222 1.870 1.876
C3 -1.468 1.393 2.175 5.957 -2.813 -5.751
C4 -0.674 0.606 1.186 -3.175 4.364 2.665
C5 0.382 1.241 0.348 -6.379 -4.508 3.997
C6 0.899 0.425 -0.474 8.850 0.961 -7.863
C7 0.701 -0.764 -1.174 -0.647 -3.729 -0.651
C8 1.592 -1.494 -2.215 -10.186 1.150 8.518
Si9 2.846 -0.906 -2.996 8.370 6.312 -2.157
H10 -4.083 -0.047 3.043 -0.674 -0.212 0.701
H11 -3.517 -0.043 1.382 -0.028 0.978 -0.065
H12 -2.521 -0.898 2.487 -1.381 1.433 0.543
H13 -0.874 2.229 2.344 -0.112 2.052 1.301
H14 -1.087 -0.266 0.815 -0.688 -1.745 -0.514
H15 0.842 1.988 0.737 2.823 5.155 1.772
H16 1.922 0.907 -1.030 -2.272 -0.770 1.608
H17 -0.262 -1.140 -0.618 1.576 -1.050 -2.122
H18 1.164 -2.404 -2.450 -0.823 -1.818 -0.434
H19 2.596 0.213 -4.007 0.012 -0.876 0.189
H20 3.712 -1.954 -3.380 0.578 -0.999 -0.953
H21 3.926 -0.074 -1.969 -1.539 -1.028 -1.236

COS(=O)(=O)OC[SiH3]

Energy above the relaxed shape: 1.472 eV

atom x y z Fx Fy Fz
C1 -0.861 0.573 -2.367 0.866 -3.072 3.991
O2 -0.675 1.376 -1.216 -0.596 1.333 2.640
S3 -1.441 0.944 0.184 5.965 2.919 -3.011
O4 -1.247 2.001 1.041 -0.138 2.699 1.751
O5 -2.596 0.339 -0.094 -7.015 -2.569 -1.707
O6 -0.537 -0.161 0.559 1.667 -3.618 2.285
C7 0.729 0.028 1.203 1.747 0.922 -1.559
Si8 1.622 -1.626 1.499 -0.686 1.017 -0.991
H9 -0.316 1.092 -3.045 1.091 1.123 -2.682
H10 -1.901 0.522 -2.427 -1.490 -0.604 -1.342
H11 -0.357 -0.446 -2.100 -1.099 1.443 -1.046
H12 1.290 0.571 0.409 0.268 -0.284 0.534
H13 0.792 0.727 2.051 -0.946 -0.436 -0.088
H14 2.894 -1.149 2.009 0.429 -0.188 0.359
H15 1.842 -2.252 0.143 -0.219 -0.051 0.729
H16 0.748 -2.289 2.456 0.155 -0.636 0.137

CC(=O)[C@@H]1O[C@H]1c1ccncc1

Energy above the relaxed shape: 0.333 eV

atom x y z Fx Fy Fz
C1 3.243 -0.625 1.415 0.301 1.966 1.761
C2 1.951 -1.291 1.552 -1.103 0.686 -2.191
O3 1.622 -1.984 2.453 -0.407 -1.357 2.007
C4 0.935 -1.085 0.431 0.354 -0.908 0.990
O5 1.393 -0.531 -0.762 0.618 0.377 -0.990
C6 0.542 0.268 0.028 -1.835 -1.121 -0.586
C7 -0.851 0.482 -0.497 0.729 0.250 -0.109
C8 -1.685 1.475 0.049 1.853 -0.644 0.347
C9 -2.911 1.659 -0.473 -1.654 0.462 -0.152
N10 -3.391 0.941 -1.483 -0.944 0.105 -0.358
C11 -2.621 0.023 -2.005 1.053 -1.158 -0.947
C12 -1.305 -0.257 -1.581 -1.568 1.359 0.905
H13 3.779 -1.017 0.605 0.834 -0.584 -1.182
H14 3.076 0.462 1.201 0.259 -0.852 0.164
H15 3.795 -0.738 2.369 -0.205 0.102 -0.696
H16 0.240 -1.914 0.332 -0.112 0.195 0.062
H17 1.002 1.052 0.535 0.683 1.416 0.630
H18 -1.327 2.087 0.852 0.085 0.189 0.329
H19 -3.613 2.392 -0.085 0.286 0.051 0.078
H20 -3.008 -0.550 -2.860 -0.008 0.351 0.447
H21 -0.720 -0.972 -2.072 0.783 -0.883 -0.510

CC(=O)CCCCO[N+](=O)[O-]

Energy above the relaxed shape: 0.477 eV

atom x y z Fx Fy Fz
C1 -0.831 0.272 2.462 -0.767 -0.367 -1.384
C2 0.148 0.608 1.343 -0.339 0.609 0.580
O3 1.307 0.256 1.361 -0.053 -0.266 0.050
C4 -0.375 1.521 0.254 -0.889 -1.150 -0.355
C5 0.494 1.549 -0.982 -1.019 -0.143 -0.801
C6 0.289 0.371 -1.946 1.551 -0.345 -0.540
C7 0.621 -1.021 -1.418 2.126 2.059 2.629
O8 -0.453 -1.380 -0.511 0.525 0.346 -0.284
N9 -0.185 -2.534 0.194 2.580 -2.103 -2.480
O10 -1.052 -2.860 0.913 -1.195 -0.188 1.642
O11 0.835 -3.198 -0.133 -1.776 1.722 0.891
H12 -1.558 -0.481 2.041 0.525 0.828 0.429
H13 -1.387 1.160 2.809 0.264 -0.419 -0.221
H14 -0.300 -0.204 3.250 0.388 -0.251 0.764
H15 -0.461 2.496 0.690 0.050 0.680 0.331
H16 -1.422 1.226 -0.001 0.671 0.131 0.196
H17 0.209 2.447 -1.545 0.396 -0.070 0.087
H18 1.521 1.584 -0.695 0.714 0.246 0.146
H19 -0.703 0.322 -2.313 -1.199 0.237 -0.401
H20 0.946 0.520 -2.856 -0.626 -0.119 0.987
H21 1.615 -0.963 -0.805 -1.827 -0.234 -1.052
H22 0.738 -1.741 -2.161 -0.101 -1.205 -1.214

C=C[C@@H](O/C=C\c1ccc(Cl)cc1)OC(F)(F)F

Energy above the relaxed shape: 0.293 eV

atom x y z Fx Fy Fz
C1 -3.778 0.235 -2.088 0.024 0.031 0.015
C2 -2.546 0.668 -1.837 -0.022 -0.033 -0.025
C3 -1.312 -0.180 -1.897 -0.018 0.020 0.045
O4 -0.467 0.030 -0.797 0.014 0.008 -0.047
C5 -1.032 -0.193 0.430 -0.034 -0.019 0.008
C6 -0.368 -0.017 1.576 0.023 0.013 0.025
C7 1.008 0.423 1.799 -0.026 -0.017 0.001
C8 1.428 0.620 3.121 0.003 0.013 0.046
C9 2.716 1.040 3.420 -0.527 -0.186 -0.106
C10 3.609 1.262 2.382 -3.422 -1.104 -0.737
Cl11 5.091 1.747 2.710 4.438 1.445 0.983
C12 3.228 1.069 1.062 -0.538 -0.178 -0.128
C13 1.935 0.653 0.773 0.027 0.009 -0.077
O14 -1.711 -1.546 -1.979 -0.005 -0.009 -0.008
C15 -0.868 -2.368 -2.634 -0.015 -0.028 -0.003
F16 -0.744 -2.030 -3.922 -0.004 0.008 0.003
F17 0.357 -2.376 -2.117 0.015 -0.005 0.006
F18 -1.364 -3.589 -2.571 0.008 0.019 -0.004
H19 -4.615 0.915 -2.040 -0.002 -0.005 -0.002
H20 -3.972 -0.795 -2.342 0.000 -0.013 -0.001
H21 -2.353 1.702 -1.584 0.005 0.014 0.005
H22 -0.703 0.074 -2.762 0.010 -0.001 -0.017
H23 -2.057 -0.535 0.419 0.002 0.003 0.003
H24 -0.948 -0.228 2.466 0.006 -0.001 -0.009
H25 0.730 0.442 3.929 -0.017 -0.003 -0.007
H26 3.027 1.191 4.443 0.031 0.012 0.006
H27 3.939 1.243 0.268 0.032 0.010 0.000
H28 1.647 0.501 -0.255 -0.007 -0.003 0.025

C=C/C=C\O[C@@H](C=C)C(F)F

Energy above the relaxed shape: 0.431 eV

atom x y z Fx Fy Fz
C1 -2.807 2.283 -1.546 -0.754 -2.527 0.886
C2 -1.841 1.569 -0.955 1.660 1.176 0.527
C3 -2.043 0.362 -0.181 0.649 -0.408 0.522
C4 -1.089 -0.283 0.548 -0.288 1.854 -1.722
O5 0.211 0.199 0.544 -1.452 0.059 0.202
C6 1.138 -0.705 1.039 -0.503 -1.391 -0.682
C7 1.547 -1.701 -0.016 1.615 -0.892 0.992
C8 1.199 -1.669 -1.283 -1.383 1.308 -1.514
C9 2.253 0.093 1.559 3.008 1.450 -1.811
F10 3.295 -0.737 1.916 -0.601 0.189 0.231
F11 1.900 0.821 2.606 -0.325 0.150 0.944
H12 -3.819 1.893 -1.570 0.004 0.161 0.013
H13 -2.603 3.148 -2.051 0.449 2.031 -1.093
H14 -0.815 2.045 -0.927 -1.142 -0.867 -0.098
H15 -3.049 -0.026 -0.146 -0.080 -0.186 0.086
H16 -1.307 -1.175 1.076 0.118 -0.649 0.560
H17 0.759 -1.256 1.889 -0.401 -0.199 0.414
H18 2.267 -2.478 0.313 -0.575 0.562 -0.066
H19 1.558 -2.371 -2.038 -0.113 0.160 0.485
H20 0.489 -0.864 -1.635 0.882 -1.024 0.316
H21 2.696 0.810 0.788 -0.765 -0.955 0.807